**Conformers (computed, isolated molecules, atoms numbered as in the SMILES, hydrogens last, ±0.4 kJ/mol)**

N=C(CO)c1ccco1

{"conformer": "1", "shape": "N1-C2-C3-O4 0°; C2-C3-O4-H13 0°; N1-C2-C5-C6 -179°; hydrogen bond O4-H···N1 1.98 Å", "energy_above_the_lowest_kj_per_mol": 0.0}
{"conformer": "2", "shape": "N1-C2-C3-O4 0°; C2-C3-O4-H13 0°; N1-C2-C5-C6 0°; hydrogen bond O4-H···N1 1.98 Å", "energy_above_the_lowest_kj_per_mol": 6.1}
{"conformer": "3", "shape": "N1-C2-C3-O4 -4°; C2-C3-O4-H13 -79°; N1-C2-C5-C6 0°; hydrogen bond N1-H···O4 2.23 Å", "energy_above_the_lowest_kj_per_mol": 12.9}
{"conformer": "4", "shape": "N1-C2-C3-O4 0°; C2-C3-O4-H13 180°; N1-C2-C5-C6 0°; hydrogen bond N1-H···O4 2.13 Å", "energy_above_the_lowest_kj_per_mol": 13.5}
{"conformer": "5", "shape": "N1-C2-C3-O4 6°; C2-C3-O4-H13 78°; N1-C2-C5-C6 -179°; hydrogen bond N1-H···O4 2.23 Å", "energy_above_the_lowest_kj_per_mol": 19.4}

O=[N+]([O-])c1ccc([C@@H](Br)CCCCl)cc1

{"conformer": "1", "shape": "O1-N2-C4-C5 180°; C6-C7-C8-Br9 123°; C7-C8-C10-C11 179°; C8-C10-C11-C12 -50°; C10-C11-C12-Cl13 -56°", "energy_above_the_lowest_kj_per_mol": 0.0}
{"conformer": "2", "shape": "O1-N2-C4-C5 179°; C6-C7-C8-Br9 117°; C7-C8-C10-C11 174°; C8-C10-C11-C12 -176°; C10-C11-C12-Cl13 65°", "energy_above_the_lowest_kj_per_mol": 2.7}
{"conformer": "3", "shape": "O1-N2-C4-C5 179°; C6-C7-C8-Br9 -73°; C7-C8-C10-C11 57°; C8-C10-C11-C12 53°; C10-C11-C12-Cl13 55°", "energy_above_the_lowest_kj_per_mol": 3.2}
{"conformer": "4", "shape": "O1-N2-C4-C5 0°; C6-C7-C8-Br9 108°; C7-C8-C10-C11 61°; C8-C10-C11-C12 180°; C10-C11-C12-Cl13 65°", "energy_above_the_lowest_kj_per_mol": 3.2}
{"conformer": "5", "shape": "O1-N2-C4-C5 178°; C6-C7-C8-Br9 116°; C7-C8-C10-C11 60°; C8-C10-C11-C12 180°; C10-C11-C12-Cl13 -65°", "energy_above_the_lowest_kj_per_mol": 3.6}

CC[C@@H]1C(=O)NC(=O)[C@@H]1OC

{"conformer": "1", "shape": "C1-C2-C3-C4 -173°; C7-C9-O10-C11 76°", "energy_above_the_lowest_kj_per_mol": 0.0}
{"conformer": "2", "shape": "C1-C2-C3-C4 55°; C7-C9-O10-C11 79°", "energy_above_the_lowest_kj_per_mol": 1.4}
{"conformer": "3", "shape": "C1-C2-C3-C4 -69°; C7-C9-O10-C11 78°", "energy_above_the_lowest_kj_per_mol": 3.8}
{"conformer": "4", "shape": "C1-C2-C3-C4 -74°; C7-C9-O10-C11 76°", "energy_above_the_lowest_kj_per_mol": 4.3}
{"conformer": "5", "shape": "C1-C2-C3-C4 53°; C7-C9-O10-C11 157°", "energy_above_the_lowest_kj_per_mol": 8.1}

CC[C@@H]1C(=O)NC(=O)[C@H]1OC

{"conformer": "1", "shape": "C1-C2-C3-C4 -177°; C7-C9-O10-C11 -79°", "energy_above_the_lowest_kj_per_mol": 0.0}
{"conformer": "2", "shape": "C1-C2-C3-C4 58°; C7-C9-O10-C11 -75°", "energy_above_the_lowest_kj_per_mol": 2.4}
{"conformer": "3", "shape": "C1-C2-C3-C4 -68°; C7-C9-O10-C11 -74°", "energy_above_the_lowest_kj_per_mol": 4.9}
{"conformer": "4", "shape": "C1-C2-C3-C4 -175°; C7-C9-O10-C11 51°", "energy_above_the_lowest_kj_per_mol": 8.3}
{"conformer": "5", "shape": "C1-C2-C3-C4 -171°; C7-C9-O10-C11 -165°", "energy_above_the_lowest_kj_per_mol": 9.7}

N#Cc1ccc([C@@H](N)C(=O)NC[C@@H]2CO2)cc1

{"conformer": "1", "shape": "C5-C6-C7-N8 162°; C6-C7-N8-H21 -171°; C6-C7-C9-O10 81°; C7-C9-N11-C12 177°; C9-N11-C12-C13 119°", "energy_above_the_lowest_kj_per_mol": 0.0}
{"conformer": "2", "shape": "C5-C6-C7-N8 160°; C6-C7-N8-H21 -50°; C6-C7-C9-O10 78°; C7-C9-N11-C12 175°; C9-N11-C12-C13 84°", "energy_above_the_lowest_kj_per_mol": 2.9}
{"conformer": "3", "shape": "C5-C6-C7-N8 -80°; C6-C7-N8-H21 43°; C6-C7-C9-O10 42°; C7-C9-N11-C12 -172°; C9-N11-C12-C13 87°", "energy_above_the_lowest_kj_per_mol": 6.0}
{"conformer": "4", "shape": "C5-C6-C7-N8 -59°; C6-C7-N8-H21 -34°; C6-C7-C9-O10 -90°; C7-C9-N11-C12 -170°; C9-N11-C12-C13 110°", "energy_above_the_lowest_kj_per_mol": 7.2}
{"conformer": "5", "shape": "C5-C6-C7-N8 -80°; C6-C7-N8-H21 41°; C6-C7-C9-O10 41°; C7-C9-N11-C12 -175°; C9-N11-C12-C13 82°", "energy_above_the_lowest_kj_per_mol": 8.4}

N#Cc1ccc([C@@H](N)C(=O)NC[C@H]2CO2)cc1

{"conformer": "1", "shape": "C5-C6-C7-N8 159°; C6-C7-N8-H21 -50°; C6-C7-C9-O10 79°; C7-C9-N11-C12 176°; C9-N11-C12-C13 83°", "energy_above_the_lowest_kj_per_mol": 0.0}
{"conformer": "2", "shape": "C5-C6-C7-N8 159°; C6-C7-N8-H21 -50°; C6-C7-C9-O10 80°; C7-C9-N11-C12 178°; C9-N11-C12-C13 92°", "energy_above_the_lowest_kj_per_mol": 0.1}
{"conformer": "3", "shape": "C5-C6-C7-N8 -79°; C6-C7-N8-H21 -75°; C6-C7-C9-O10 39°; C7-C9-N11-C12 179°; C9-N11-C12-C13 -81°", "energy_above_the_lowest_kj_per_mol": 0.6}
{"conformer": "4", "shape": "C5-C6-C7-N8 160°; C6-C7-N8-H21 -53°; C6-C7-C9-O10 80°; C7-C9-N11-C12 -178°; C9-N11-C12-C13 122°", "energy_above_the_lowest_kj_per_mol": 2.2}
{"conformer": "5", "shape": "C5-C6-C7-N8 95°; C6-C7-N8-H21 34°; C6-C7-C9-O10 44°; C7-C9-N11-C12 168°; C9-N11-C12-C13 -92°; hydrogen bond N11-H···N8 2.12 Å", "energy_above_the_lowest_kj_per_mol": 3.1}